Relaxed molecules, calculated positions (Å). Atoms in the order of the SMILES, hydrogens last

## C=CCCOS(=O)(=O)O

Bonds of each atom but hydrogen, with their lengths:
C1: C2 1.34, H10 1.09, H11 1.08
C2: C1 1.34, C3 1.50, H12 1.08
C3: C2 1.50, C4 1.51, H13 1.09, H14 1.09
C4: C3 1.51, O5 1.45, H15 1.09, H16 1.09
O5: C4 1.45, S6 1.57
S6: O5 1.57, O7 1.41, O8 1.41, O9 1.57
O7: S6 1.41
O8: S6 1.41
O9: S6 1.57, H17 0.98

Angles: C1–C2–C3 124°, C2–C3–C4 113°, C3–C4–O5 107°, C4–O5–S6 118°, O5–S6–O7 110°, O5–S6–O8 105°, O5–S6–O9 101°, O7–S6–O8 123°, O7–S6–O9 105°, O8–S6–O9 110°

atom  x (Å)  y (Å)  z (Å)
C1    -0.97  1.88   -0.88
C2    -1.03  1.18   0.26
C3    -1.50  -0.24  0.34
C4    -0.38  -1.21  0.65
O5    0.49   -1.24  -0.51
S6    2.03   -1.00  -0.29
O7    2.50   -1.79  0.78
O8    2.60   -1.04  -1.58
O9    2.04   0.47   0.27
H10   -1.29  1.44   -1.82
H11   -0.63  2.90   -0.89
H12   -0.71  1.64   1.18
H13   -2.24  -0.34  1.14
H14   -1.98  -0.54  -0.59
H15   0.19   -0.92  1.53
H16   -0.75  -2.23  0.78
H17   1.63   1.06   -0.39

## CC(=O)CCCCC1CCC1

Bonds of each atom but hydrogen, with their lengths:
C1: C2 1.51, H12 1.10, H13 1.09, H14 1.08
C2: C1 1.51, O3 1.20, C4 1.51
O3: C2 1.20
C4: C2 1.51, C5 1.52, H15 1.10, H16 1.10
C5: C4 1.52, C6 1.53, H17 1.09, H18 1.09
C6: C5 1.53, C7 1.53, H19 1.10, H20 1.09
C7: C6 1.53, C8 1.51, H21 1.10, H22 1.09
C8: C7 1.51, C9 1.55, C11 1.55, H23 1.10
C9: C8 1.55, C10 1.55, H24 1.09, H25 1.08
C10: C9 1.55, C11 1.54, H26 1.10, H27 1.09
C11: C8 1.55, C10 1.54, H28 1.09, H29 1.08

Angles: C1–C2–O3 122°, C1–C2–C4 116°, O3–C2–C4 122°, C2–C4–C5 114°, C4–C5–C6 113°, C5–C6–C7 113°, C6–C7–C8 113°, C7–C8–C9 119°, C7–C8–C11 119°, C9–C8–C11 88°, C8–C9–C10 88°, C9–C10–C11 89°, C8–C11–C10 88°

atom  x (Å)  y (Å)  z (Å)
C1    -3.19  2.95   1.75
C2    -1.91  2.64   1.02
O3    -1.77  2.89   -0.15
C4    -0.80  2.03   1.85
C5    0.38   1.53   1.04
C6    0.05   0.28   0.23
C7    1.23   -0.20  -0.61
C8    0.91   -1.44  -1.41
C9    0.65   -2.77  -0.65
C10   1.38   -3.50  -1.80
C11   2.04   -2.16  -2.18
H12   -2.99  3.59   2.62
H13   -3.64  2.03   2.13
H14   -3.89  3.45   1.09
H15   -0.49  2.81   2.56
H16   -1.23  1.23   2.47
H17   0.70   2.32   0.36
H18   1.21   1.32   1.71
H19   -0.80  0.49   -0.43
H20   -0.26  -0.52  0.91
H21   1.54   0.61   -1.29
H22   2.08   -0.40  0.04
H23   0.07   -1.24  -2.09
H24   1.24   -2.80  0.27
H25   -0.37  -3.05  -0.43
H26   0.67   -3.82  -2.57
H27   2.03   -4.33  -1.54
H28   2.99   -2.03  -1.67
H29   2.17   -1.92  -3.23

## C[Si](C)(C)CC(O)(O)C=O

Bonds of each atom but hydrogen, with their lengths:
C1: Si2 1.87, H11 1.08, H12 1.08, H13 1.09
Si2: C1 1.87, C3 1.86, C4 1.88, C5 1.89
C3: Si2 1.86, H14 1.09, H15 1.09, H16 1.09
C4: Si2 1.88, H17 1.10, H18 1.08, H19 1.09
C5: Si2 1.89, C6 1.52, H20 1.09, H21 1.09
C6: C5 1.52, O7 1.39, O8 1.41, C9 1.53
O7: C6 1.39, H22 0.97
O8: C6 1.41, H23 0.97
C9: C6 1.53, O10 1.20, H24 1.10
O10: C9 1.20

Angles: C1–Si2–C3 111°, C1–Si2–C4 110°, C1–Si2–C5 112°, C3–Si2–C4 109°, C3–Si2–C5 110°, C4–Si2–C5 105°, Si2–C5–C6 116°, C5–C6–O7 112°, C5–C6–O8 108°, C5–C6–C9 111°, O7–C6–O8 111°, O7–C6–C9 109°, O8–C6–C9 107°, C6–C9–O10 122°

atom  x (Å)  y (Å)  z (Å)
C1    -1.46  0.83   -1.39
Si2   -0.80  0.69   0.35
C3    0.13   2.23   0.82
C4    -2.22  0.44   1.55
C5    0.31   -0.83  0.57
C6    1.27   -1.11  -0.57
O7    0.61   -1.50  -1.73
O8    2.03   0.06   -0.79
C9    2.26   -2.21  -0.18
O10   2.37   -3.23  -0.81
H11   -0.65  0.99   -2.09
H12   -2.15  1.66   -1.46
H13   -1.98  -0.08  -1.69
H14   -0.52  3.11   0.80
H15   0.54   2.15   1.83
H16   0.96   2.40   0.14
H17   -2.91  1.30   1.52
H18   -1.87  0.34   2.57
H19   -2.80  -0.45  1.30
H20   0.88   -0.69  1.49
H21   -0.31  -1.72  0.70
H22   0.98   -2.36  -1.98
H23   2.43   -0.03  -1.67
H24   2.88   -2.00  0.70

## N#C[C@@](N)(Cc1ccncc1)c1ccccc1

Bonds of each atom but hydrogen, with their lengths:
N1: C2 1.16
C2: N1 1.16, C3 1.48
C3: C2 1.48, N4 1.46, C5 1.54, C12 1.53
N4: C3 1.46, H18 1.01, H19 1.01
C5: C3 1.54, C6 1.50, H20 1.10, H21 1.09
C6: C5 1.50, C7 1.39, C11 1.39
C7: C6 1.39, C8 1.39, H22 1.08
C8: C7 1.39, N9 1.34, H23 1.08
N9: C8 1.34, C10 1.33
C10: N9 1.33, C11 1.39, H24 1.08
C11: C6 1.39, C10 1.39, H25 1.08
C12: C3 1.53, C13 1.39, C17 1.39
C13: C12 1.39, C14 1.39, H26 1.07
C14: C13 1.39, C15 1.39, H27 1.08
C15: C14 1.39, C16 1.39, H28 1.08
C16: C15 1.39, C17 1.39, H29 1.08
C17: C12 1.39, C16 1.39, H30 1.08

Angles: N1–C2–C3 177°, C2–C3–N4 111°, C2–C3–C5 108°, C2–C3–C12 111°, N4–C3–C5 107°, N4–C3–C12 110°, C5–C3–C12 110°, C3–C5–C6 114°, C5–C6–C7 122°, C5–C6–C11 121°, C7–C6–C11 117°, C6–C7–C8 119°, C7–C8–N9 124°, C8–N9–C10 117°, N9–C10–C11 124°, C6–C11–C10 119°, C3–C12–C13 121°, C3–C12–C17 118°, C13–C12–C17 120°, C12–C13–C14 120°, C13–C14–C15 120°, C14–C15–C16 120°, C15–C16–C17 120°, C12–C17–C16 120°

atom  x (Å)  y (Å)  z (Å)
N1    1.53   -0.35  3.00
C2    0.89   0.24   2.23
C3    0.11   1.06   1.28
N4    -0.36  2.29   1.92
C5    1.04   1.48   0.12
C6    1.57   0.33   -0.69
C7    2.73   -0.35  -0.32
C8    3.15   -1.43  -1.08
N9    2.50   -1.87  -2.17
C10   1.40   -1.21  -2.52
C11   0.90   -0.12  -1.82
C12   -1.08  0.27   0.74
C13   -1.10  -1.12  0.78
C14   -2.16  -1.81  0.21
C15   -3.20  -1.12  -0.41
C16   -3.18  0.27   -0.44
C17   -2.12  0.97   0.13
H18   -0.99  2.06   2.68
H19   0.42   2.80   2.30
H20   1.87   2.06   0.54
H21   0.46   2.15   -0.51
H22   3.29   -0.05  0.55
H23   4.04   -1.98  -0.81
H24   0.89   -1.58  -3.40
H25   -0.01  0.36   -2.15
H26   -0.30  -1.66  1.25
H27   -2.18  -2.89  0.24
H28   -4.02  -1.66  -0.85
H29   -3.98  0.81   -0.92
H30   -2.10  2.05   0.11

## C=C[C@@H](N/C=C/[S@](C)=O)c1ccc(C#N)cc1

Bonds of each atom but hydrogen, with their lengths:
C1: C2 1.34, H18 1.08, H19 1.08
C2: C1 1.34, C3 1.51, H20 1.08
C3: C2 1.51, N4 1.45, C10 1.52, H21 1.09
N4: C3 1.45, C5 1.38, H22 1.01
C5: N4 1.38, C6 1.35, H23 1.08
C6: C5 1.35, S7 1.76, H24 1.09
S7: C6 1.76, C8 1.80, O9 1.49
C8: S7 1.80, H25 1.09, H26 1.08, H27 1.10
O9: S7 1.49
C10: C3 1.52, C11 1.40, C17 1.40
C11: C10 1.40, C12 1.38, H28 1.08
C12: C11 1.38, C13 1.40, H29 1.08
C13: C12 1.40, C14 1.44, C16 1.39
C14: C13 1.44, N15 1.15
N15: C14 1.15
C16: C13 1.39, C17 1.38, H30 1.08
C17: C10 1.40, C16 1.38, H31 1.07

Angles: C1–C2–C3 123°, C2–C3–N4 109°, C2–C3–C10 109°, N4–C3–C10 111°, C3–N4–C5 121°, N4–C5–C6 126°, C5–C6–S7 117°, C6–S7–C8 97°, C6–S7–O9 107°, C8–S7–O9 106°, C3–C10–C11 122°, C3–C10–C17 119°, C11–C10–C17 119°, C10–C11–C12 120°, C11–C12–C13 120°, C12–C13–C14 120°, C12–C13–C16 120°, C14–C13–C16 120°, C13–C14–N15 180°, C13–C16–C17 120°, C10–C17–C16 121°

C3 [C@@H]: H21, N4, C10 clockwise seen from C2
C5=C6 E: N4 and S7 on opposite sides

atom  x (Å)  y (Å)  z (Å)
C1    -3.67  0.06   1.87
C2    -2.87  0.49   0.89
C3    -1.62  -0.24  0.47
N4    -1.76  -0.65  -0.91
C5    -0.89  -1.57  -1.46
C6    0.28   -1.97  -0.93
S7    1.22   -3.15  -1.84
C8    2.62   -2.08  -2.19
O9    0.52   -3.35  -3.14
C10   -0.42  0.67   0.66
C11   0.10   1.43   -0.39
C12   1.17   2.28   -0.17
C13   1.74   2.38   1.10
C14   2.86   3.25   1.32
N15   3.76   3.95   1.50
C16   1.23   1.62   2.15
C17   0.16   0.77   1.93
H18   -4.55  0.62   2.15
H19   -3.45  -0.84  2.42
H20   -3.09  1.40   0.35
H21   -1.48  -1.11  1.12
H22   -2.71  -0.75  -1.23
H23   -1.17  -1.97  -2.42
H24   0.68   -1.66  0.03
H25   3.07   -1.77  -1.25
H26   2.27   -1.23  -2.76
H27   3.34   -2.67  -2.77
H28   -0.34  1.34   -1.37
H29   1.58   2.87   -0.98
H30   1.68   1.70   3.13
H31   -0.24  0.19   2.74

## C#CCC=C=Cc1ccc(C)cc1

Bonds of each atom but hydrogen, with their lengths:
C1: C2 1.21, H14 1.06
C2: C1 1.21, C3 1.46
C3: C2 1.46, C4 1.51, H15 1.10, H16 1.09
C4: C3 1.51, C5 1.31, H17 1.09
C5: C4 1.31, C6 1.31
C6: C5 1.31, C7 1.47, H18 1.08
C7: C6 1.47, C8 1.40, C13 1.39
C8: C7 1.40, C9 1.39, H19 1.08
C9: C8 1.39, C10 1.40, H20 1.08
C10: C9 1.40, C11 1.50, C12 1.39
C11: C10 1.50, H21 1.10, H22 1.09, H23 1.08
C12: C10 1.39, C13 1.39, H24 1.09
C13: C7 1.39, C12 1.39, H25 1.09

Angles: C1–C2–C3 179°, C2–C3–C4 112°, C3–C4–C5 124°, C4–C5–C6 178°, C5–C6–C7 125°, C6–C7–C8 122°, C6–C7–C13 120°, C8–C7–C13 119°, C7–C8–C9 120°, C8–C9–C10 121°, C9–C10–C11 121°, C9–C10–C12 118°, C11–C10–C12 121°, C10–C12–C13 121°, C7–C13–C12 121°

atom  x (Å)  y (Å)  z (Å)
C1    2.46   2.25   -3.82
C2    1.94   2.76   -2.86
C3    1.28   3.37   -1.71
C4    -0.12  2.84   -1.52
C5    -0.53  2.24   -0.43
C6    -0.90  1.61   0.66
C7    -0.77  0.16   0.88
C8    -0.18  -0.68  -0.07
C9    -0.07  -2.04  0.17
C10   -0.54  -2.61  1.36
C11   -0.39  -4.08  1.63
C12   -1.14  -1.77  2.29
C13   -1.25  -0.40  2.06
H14   2.92   1.80   -4.66
H15   1.86   3.18   -0.80
H16   1.24   4.45   -1.85
H17   -0.81  2.96   -2.36
H18   -1.34  2.19   1.46
H19   0.20   -0.26  -0.99
H20   0.39   -2.68  -0.57
H21   0.51   -4.27  2.23
H22   -0.29  -4.64  0.70
H23   -1.24  -4.47  2.18
H24   -1.52  -2.18  3.22
H25   -1.72  0.24   2.80

## Cc1ccc([C@@H]2CC[C@@H](CF)C2)cc1

Bonds of each atom but hydrogen, with their lengths:
C1: C2 1.50, H15 1.09, H16 1.09, H17 1.09
C2: C1 1.50, C3 1.40, C14 1.40
C3: C2 1.40, C4 1.38, H18 1.08
C4: C3 1.38, C5 1.40, H19 1.09
C5: C4 1.40, C6 1.50, C13 1.39
C6: C5 1.50, C7 1.54, C12 1.55, H20 1.09
C7: C6 1.54, C8 1.52, H21 1.09, H22 1.09
C8: C7 1.52, C9 1.53, H23 1.09, H24 1.10
C9: C8 1.53, C10 1.50, C12 1.55, H25 1.09
C10: C9 1.50, F11 1.39, H26 1.10, H27 1.10
F11: C10 1.39
C12: C6 1.55, C9 1.55, H28 1.09, H29 1.09
C13: C5 1.39, C14 1.40, H30 1.08
C14: C2 1.40, C13 1.40, H31 1.08

Angles: C1–C2–C3 121°, C1–C2–C14 121°, C3–C2–C14 118°, C2–C3–C4 121°, C3–C4–C5 122°, C4–C5–C6 121°, C4–C5–C13 118°, C6–C5–C13 121°, C5–C6–C7 115°, C5–C6–C12 115°, C7–C6–C12 104°, C6–C7–C8 103°, C7–C8–C9 103°, C8–C9–C10 114°, C8–C9–C12 105°, C10–C9–C12 112°, C9–C10–F11 110°, C6–C12–C9 106°, C5–C13–C14 121°, C2–C14–C13 121°

C9 [C@@H]: H25, C10, C12 clockwise seen from C8

atom  x (Å)  y (Å)  z (Å)
C1    1.19   -1.68  4.59
C2    0.98   -1.18  3.19
C3    -0.30  -0.84  2.73
C4    -0.49  -0.35  1.45
C5    0.58   -0.17  0.57
C6    0.37   0.39   -0.81
C7    -0.17  1.83   -0.84
C8    -0.66  1.97   -2.27
C9    -1.40  0.66   -2.52
C10   -1.48  0.27   -3.97
F11   -2.17  1.24   -4.69
C12   -0.64  -0.40  -1.68
C13   1.85   -0.51  1.02
C14   2.05   -1.01  2.31
H15   0.45   -2.43  4.85
H16   2.18   -2.12  4.70
H17   1.10   -0.87  5.31
H18   -1.14  -0.97  3.39
H19   -1.50  -0.10  1.13
H20   1.33   0.39   -1.32
H21   -1.00  1.92   -0.14
H22   0.59   2.55   -0.55
H23   0.19   2.04   -2.95
H24   -1.29  2.85   -2.44
H25   -2.42  0.75   -2.14
H26   -0.48  0.18   -4.41
H27   -2.01  -0.68  -4.11
H28   -0.12  -1.12  -2.32
H29   -1.33  -0.97  -1.06
H30   2.70   -0.39  0.36
H31   3.05   -1.26  2.63